**Calculated enthalpies of isomers of C13H11NO4 (isolated molecules, 298.15 K, from a machine-learned potential, ±3 kJ/mol)**

| isomer | ΔH relative to the lowest isomer listed (kJ/mol) |
| --- | --- |
| COC(=O)c1ccccc1C(=O)Nc1ccco1 | 52 |
| C#CCCC(=O)C(=O)Cc1ccc([N+](=O)[O-])cc1 | 482 |
| CC(=O)OC(=O)CCC(=O)c1ccc(C#N)cc1 | 0 |
| O=C(Cc1ccc([N+](=O)[O-])cc1)Cc1ccco1 | 352 |